Electron affinities of radicals (computed, gas phase, 298.15 K, ±0.6 kcal/mol)

radical                      anion                         electron affinity (kcal/mol)
CC(C)(C)[CH]C(=O)OCC(C)(C)C  CC(C)(C)[CH-]C(=O)OCC(C)(C)C  40.2